# (CaO)20 clusters by shape (machine-learned potential, ±0.017 eV), calculated

| shape | neighbours per atom | length × width × height (Å) | energy above the lowest of the shapes tried (eV) |
| --- | --- | --- | --- |
| stack of 5 rings of 8 atoms | 3.6 | 9.0 × 5.5 × 5.5 | 3.69 |
| hollow cage | 3.0 | 9.9 × 9.1 × 5.6 | 7.69 |
| block of 2 × 4 × 5 atoms | 4.1 | 9.2 × 7.0 × 2.4 | 0.00 |
| stack of 4 rings of 10 atoms | 3.5 | 7.4 × 7.1 × 6.8 | 5.75 |

Lowest (Å):
Ca 0.151 0.336 0.434
O 0.106 0.251 2.641
Ca 0.102 0.222 4.932
O 0.110 0.251 7.224
Ca 0.159 0.337 9.432
O 0.103 2.541 0.351
Ca 0.017 2.558 2.648
O 0.076 2.521 4.932
Ca 0.019 2.557 7.216
O 0.110 2.542 9.513
Ca 0.059 4.842 0.333
O 0.054 4.864 2.628
Ca 0.018 4.865 4.932
O 0.056 4.863 7.235
Ca 0.065 4.842 9.531
O 0.202 7.049 0.437
Ca 0.068 7.167 2.643
O 0.136 7.153 4.931
Ca 0.068 7.166 7.220
O 0.206 7.049 9.426
O 2.259 0.350 0.434
Ca 2.406 0.236 2.640
O 2.342 0.248 4.931
Ca 2.409 0.237 7.221
O 2.266 0.351 9.428
Ca 2.394 2.557 0.325
O 2.411 2.536 2.625
Ca 2.452 2.536 4.930
O 2.414 2.537 7.236
Ca 2.401 2.558 9.535
O 2.351 4.855 0.347
Ca 2.449 4.839 2.644
O 2.394 4.876 4.931
Ca 2.450 4.840 7.217
O 2.357 4.857 9.515
Ca 2.310 7.057 0.427
O 2.367 7.145 2.636
Ca 2.378 7.172 4.930
O 2.367 7.145 7.224
Ca 2.313 7.060 9.433

# (TlF)4 clusters by shape (from a machine-learned potential, ±1.7 kJ/mol)

shape: cube, flat ring
neighbours per atom: 3.0, 2.0
length × width × height (Å): 2.7 × 2.7 × 2.7, 4.7 × 4.7 × 0.1
energy above the lowest (kJ/mol): 0, 113

Lowest (Å):
F (1.03, -3.08, 2.59); Tl (0.66, -0.82, 3.37); Tl (-0.04, -0.36, -0.33); F (-1.05, -1.20, 1.71); F (1.79, -0.57, 1.24); Tl (2.65, -2.80, 0.81); F (0.49, -2.72, -0.29); Tl (-1.01, -3.60, 1.39)

# (ZnO)18 clusters by shape (±0.017 eV)

shape                         neighbours per atom  length × width × height (Å)  energy above the lowest of the shapes tried (eV)
block of 3 × 3 × 4 atoms      4.2                  6.2 × 4.4 × 4.4              2.93
stack of 3 rings of 12 atoms  3.3                  7.3 × 7.3 × 4.2              3.37
stack of 6 rings of 6 atoms   3.7                  9.8 × 4.2 × 3.7              1.84
hollow cage                   3.0                  8.3 × 5.7 × 5.3              0.00

Lowest (Å):
O (0.20, 1.95, -4.13); Zn (-1.49, 1.00, -3.95); Zn (-0.16, 2.64, -2.36); O (-2.00, 2.04, -2.42); Zn (1.61, 0.77, -3.95); O (-1.80, -0.82, -4.12); Zn (-0.14, -1.80, -3.95); O (1.60, -1.17, -4.12); O (0.82, 2.74, -0.80); O (2.77, 0.69, -2.42); Zn (2.28, 1.50, -0.81); Zn (-2.46, 1.22, -0.82); Zn (-0.17, 2.73, 0.82); O (-1.97, 2.08, 0.80); Zn (-2.22, -1.47, -2.36); O (-2.80, -0.67, -0.79); O (-0.79, -2.76, -2.42); Zn (2.37, -1.20, -2.36); O (1.96, -2.10, -0.79); Zn (0.16, -2.74, -0.81); O (2.79, 0.65, 0.80); Zn (2.45, -1.23, 0.83); O (0.78, 2.74, 2.43); Zn (2.21, 1.45, 2.37); Zn (-2.38, 1.18, 2.37); Zn (0.12, 1.78, 3.96); O (-1.61, 1.15, 4.13); Zn (-2.29, -1.52, 0.82); O (-2.78, -0.71, 2.43); O (-0.83, -2.75, 0.80); O (1.99, -2.06, 2.43); Zn (0.16, -2.65, 2.37); O (1.79, 0.80, 4.13); Zn (1.48, -1.01, 3.96); Zn (-1.62, -0.79, 3.96); O (-0.20, -1.97, 4.14)

# (ZnSe)9 clusters by shape (±1.7 kJ/mol)

shape                        neighbours per atom  length × width × height (Å)  energy above the lowest of the shapes tried (kJ/mol)
irregular                    3.6                  6.5 × 4.9 × 4.1              0
stack of 3 rings of 6 atoms  3.3                  5.4 × 5.2 × 4.7              3

Lowest (Å):
18
Zn9Se9
Zn      0.462      0.652      0.732
Se      0.097     -0.986      2.468
Zn      0.443      0.656      4.203
Se     -1.072      2.436      0.129
Zn     -1.053      3.063      2.458
Se     -1.097      2.441      4.788
Zn      0.514      4.218      0.459
Se     -0.258      5.547      2.460
Zn      0.492      4.223      4.472
Se      2.852      0.145      0.040
Zn      2.458     -0.245      2.480
Se      2.826      0.149      4.923
Zn      3.024      2.464      0.323
Se      1.770      2.456      2.474
Zn      3.000      2.468      4.638
Se      2.833      4.825      0.048
Zn      2.275      4.977      2.474
Se      2.806      4.830      4.907